# Calculated electron affinities of radicals (gas phase, 298.15 K, ±0.02 eV)

radical: anion | electron affinity (eV)
O=C(O)[C]1CCCS1: O=C(O)[C-]1CCCS1 | 1.433
[O]C(=O)C1CCCc2onnc2C1F: O=C([O-])C1CCCc2onnc2C1F | 4.027
O=C(O)[C]1CCCc2onnc2C1F: O=C(O)[C-]1CCCc2onnc2C1F | 2.534
[O]C(=O)C1CCNO1: O=C([O-])C1CCNO1 | 3.896
O=C(O)[C]1CCNO1: O=C(O)[C-]1CCNO1 | 1.518
[O]C(=O)C1CCSCS1: O=C([O-])C1CCSCS1 | 3.633
[O]C(=O)C1CNC2CC2C1: O=C([O-])C1CNC2CC2C1 | 3.627
O=C(O)[C]1CNC2CC2C1: O=C(O)[C-]1CNC2CC2C1 | 1.760
[O]C(=O)C1COCC(F)C1: O=C([O-])C1COCC(F)C1 | 3.775
O=C(O)[C]1COCC(F)C1: O=C(O)[C-]1COCC(F)C1 | 2.144
[O]C(=O)C1COCN1: O=C([O-])C1COCN1 | 3.862
O=C(O)[C]1COCN1: O=C(O)[C-]1COCN1 | 1.447
[O]C(=O)C1COCOC1CNC1(C=Nc2ncsn2)CCCC1: O=C([O-])C1COCOC1CNC1(C=Nc2ncsn2)CCCC1 | 3.949
O=C(O)[C]1COCOC1CNC1(C=Nc2ncsn2)CCCC1: O=C(O)[C-]1COCOC1CNC1(C=Nc2ncsn2)CCCC1 | 2.291
[O]C(=O)C1CSCO1: O=C([O-])C1CSCO1 | 3.881
O=C(O)[C]1CSCO1: O=C(O)[C-]1CSCO1 | 1.700
[O]C(=O)C1NC1OCC(F)(F)F: O=C([O-])C1NC1OCC(F)(F)F | 4.107
O=C(O)[C]1NC1OCC(F)(F)F: O=C(O)[C-]1NC1OCC(F)(F)F | 2.351
O=C(O)C1[N]C1OCC(F)(F)F: O=C(O)C1[N-]C1OCC(F)(F)F | 2.934
[O]C(=O)C1NCCCO1: O=C([O-])C1NCCCO1 | 3.658